Bond strengths of C=CCC(=O)OC[N+](=O)[O-], computed (gas phase, 298.15 K, ±0.5 kcal/mol)

bond	radicals formed	bond dissociation enthalpy (kcal/mol)
C-C	[CH]=C + [CH2]C(=O)OC[N+](=O)[O-]	96.5
C-C	[CH2]C=C + O=[C]OC[N+](=O)[O-]	82.4
C-O	C=CC[C]=O + [O]C[N+](=O)[O-]	99.2
C-O	C=CCC([O])=O + [CH2][N+](=O)[O-]	88.0
C-H	[CH]=CCC(=O)OC[N+](=O)[O-] + [H]	111.4
C-H	C=[C]CC(=O)OC[N+](=O)[O-] + [H]	110.0
C-H	C=C[CH]C(=O)OC[N+](=O)[O-] + [H]	83.0
C-H	C=CCC(=O)O[CH][N+](=O)[O-] + [H]	99.7
C-N	[CH2]OC(=O)CC=C + O=[N+][O-]	59.1